# Vibrations, computed (isolated molecules, harmonic)

## CC(=O)[C@]1(C(=O)O)SCCC[C@H]1C(=O)Oc1nnn[nH]1, C10H12N4O5S

Frequencies (harmonic, cm-1): 26, 40, 61, 69, 77, 100, 114, 130, 151, 168, 178, 187, 210, 234, 270, 303, 308, 342, 356, 362, 395, 399, 422, 484, 525, 571, 593, 622, 623, 677, 688, 712, 737, 739, 743, 766, 794, 855, 882, 901, 912, 953, 975, 1000, 1021, 1037, 1051, 1058, 1078, 1083, 1102, 1126, 1139, 1173, 1179, 1207, 1222, 1252, 1253, 1293, 1323, 1341, 1348, 1369, 1385, 1395, 1398, 1403, 1467, 1471, 1485, 1486, 1492, 1500, 1599, 1766, 1804, 1811, 3038, 3052, 3060, 3066, 3086, 3088, 3120, 3127, 3136, 3179, 3664, 3761
Zero-point energy: 148.9 kcal/mol
Entropy at 298.15 K (vibrations below 60 cm^-1 counted as 60): 583.9 J/(mol K)
Rotational constants (GHz): 0.611, 0.204, 0.186

## CC(=O)[C@]1(C(=O)O)SCCC[C@@H]1C(=O)Oc1nnn[nH]1, C10H12N4O5S

Frequencies (harmonic, cm-1): 28, 37, 66, 74, 83, 90, 122, 123, 144, 160, 173, 182, 216, 240, 264, 304, 329, 345, 352, 383, 398, 422, 428, 475, 512, 557, 562, 599, 624, 673, 696, 705, 730, 733, 737, 741, 798, 854, 880, 900, 911, 960, 986, 990, 1002, 1030, 1055, 1058, 1083, 1086, 1094, 1130, 1141, 1165, 1195, 1204, 1224, 1249, 1256, 1291, 1314, 1332, 1339, 1352, 1378, 1389, 1400, 1404, 1459, 1470, 1484, 1487, 1494, 1502, 1601, 1759, 1810, 1819, 3038, 3040, 3053, 3054, 3064, 3089, 3108, 3116, 3138, 3181, 3662, 3760
Zero-point energy: 148.6 kcal/mol
Entropy at 298.15 K (vibrations below 60 cm^-1 counted as 60): 582.5 J/(mol K)
Rotational constants (GHz): 0.619, 0.232, 0.207

## CC(=O)[C@]1(C(C)C)CCC[C@H](C(C)(C)C)O1, C14H26O2

Frequencies (harmonic, cm-1): 47, 57, 64, 89, 116, 140, 167, 181, 195, 222, 234, 242, 256, 260, 264, 283, 301, 314, 331, 346, 365, 380, 391, 429, 437, 444, 477, 513, 525, 576, 603, 630, 683, 783, 860, 868, 890, 910, 931, 934, 938, 951, 953, 961, 975, 983, 1002, 1014, 1040, 1054, 1058, 1071, 1122, 1125, 1141, 1158, 1190, 1200, 1216, 1236, 1252, 1264, 1280, 1304, 1308, 1344, 1356, 1367, 1375, 1386, 1388, 1397, 1398, 1402, 1405, 1410, 1424, 1428, 1465, 1473, 1481, 1485, 1489, 1493, 1495, 1500, 1504, 1506, 1510, 1514, 1514, 1524, 1528, 1762, 2971, 3025, 3028, 3030, 3031, 3036, 3038, 3043, 3044, 3053, 3054, 3083, 3096, 3098, 3101, 3103, 3108, 3111, 3114, 3123, 3124, 3126, 3128, 3128, 3136, 3164
Zero-point energy: 238.7 kcal/mol
Entropy at 298.15 K (vibrations below 60 cm^-1 counted as 60): 560.8 J/(mol K)
Rotational constants (GHz): 0.804, 0.390, 0.362

## CC(=O)C1([C@H](C)[C@H]2CCC[C@@H](CO)CS2)CSSC1, C14H24O2S3

Frequencies (harmonic, cm-1): 23, 33, 38, 64, 70, 89, 109, 142, 154, 165, 173, 194, 206, 214, 236, 245, 262, 301, 306, 324, 326, 335, 348, 378, 392, 415, 462, 471, 477, 507, 531, 536, 559, 599, 632, 698, 707, 725, 745, 765, 789, 833, 858, 882, 891, 896, 915, 951, 966, 980, 994, 1006, 1022, 1041, 1063, 1075, 1085, 1101, 1104, 1115, 1126, 1150, 1163, 1172, 1187, 1209, 1225, 1236, 1239, 1246, 1267, 1275, 1281, 1288, 1317, 1318, 1331, 1333, 1365, 1382, 1384, 1389, 1397, 1404, 1406, 1418, 1454, 1458, 1466, 1479, 1485, 1487, 1493, 1494, 1500, 1512, 1518, 1524, 1755, 2997, 3018, 3020, 3022, 3030, 3034, 3042, 3045, 3049, 3051, 3056, 3058, 3068, 3069, 3078, 3085, 3115, 3117, 3124, 3132, 3136, 3146, 3163, 3861
Zero-point energy: 230.4 kcal/mol
Entropy at 298.15 K (vibrations below 60 cm^-1 counted as 60): 623.5 J/(mol K)
Rotational constants (GHz): 0.608, 0.145, 0.133

## CC(=O)[C@]1(C(F)(F)F)[C@H]2C[C@H](N)CC[C@@H]2C[C@]1(F)N(C)C, C14H22F4N2O

Frequencies (harmonic, cm-1): 40, 54, 87, 97, 117, 128, 140, 155, 170, 187, 193, 205, 219, 234, 237, 255, 266, 274, 306, 310, 325, 334, 365, 384, 388, 399, 418, 429, 476, 497, 525, 547, 549, 577, 606, 618, 646, 665, 720, 756, 794, 830, 842, 853, 888, 900, 933, 939, 961, 980, 1000, 1023, 1030, 1045, 1057, 1074, 1083, 1101, 1108, 1117, 1132, 1135, 1143, 1165, 1178, 1186, 1192, 1196, 1209, 1228, 1243, 1258, 1281, 1290, 1305, 1311, 1328, 1347, 1351, 1372, 1382, 1390, 1396, 1398, 1416, 1420, 1430, 1449, 1479, 1481, 1483, 1487, 1491, 1494, 1502, 1504, 1512, 1515, 1532, 1661, 1758, 2995, 3015, 3016, 3032, 3036, 3038, 3049, 3054, 3057, 3061, 3075, 3095, 3099, 3103, 3104, 3126, 3140, 3152, 3186, 3192, 3500, 3583
Zero-point energy: 226.1 kcal/mol
Entropy at 298.15 K (vibrations below 60 cm^-1 counted as 60): 602.2 J/(mol K)
Rotational constants (GHz): 0.456, 0.282, 0.249

## CC(=O)[C@]1(C(F)(F)F)N[C@]2([Si](C)(C)C)NSC[C@H]2[C@H]1C, C12H21F3N2OSSi

Frequencies (harmonic, cm-1): 55, 59, 72, 73, 90, 127, 139, 151, 165, 168, 174, 185, 194, 197, 204, 212, 220, 240, 242, 262, 273, 285, 298, 317, 330, 338, 365, 386, 413, 488, 516, 524, 535, 577, 588, 607, 612, 644, 656, 665, 688, 690, 691, 700, 728, 753, 768, 781, 789, 858, 864, 866, 895, 911, 949, 956, 969, 1019, 1024, 1051, 1066, 1070, 1081, 1111, 1151, 1163, 1165, 1189, 1205, 1227, 1235, 1253, 1284, 1288, 1291, 1302, 1310, 1323, 1360, 1396, 1404, 1420, 1447, 1453, 1455, 1462, 1465, 1466, 1469, 1477, 1481, 1484, 1508, 1509, 1516, 1773, 2950, 3027, 3029, 3030, 3054, 3059, 3087, 3093, 3105, 3108, 3110, 3125, 3133, 3136, 3139, 3140, 3149, 3160, 3175, 3425, 3571
Zero-point energy: 205.4 kcal/mol
Entropy at 298.15 K (vibrations below 60 cm^-1 counted as 60): 641.0 J/(mol K)
Rotational constants (GHz): 0.459, 0.248, 0.211